Computed tautomers (isolated molecules, 298.15 K, ±2 kJ/mol)

tautomer A: tautomer B, ΔH (A to B) (kJ/mol), ΔG (A to B) (kJ/mol)
- CC(=O)CS(=O)(=O)NCOC(C)=O: C=C(O)CS(=O)(=O)NCOC(C)=O, 45.1, 45.8
- CC(=O)CS(=O)(=O)NCOC(C)=O: C=C(O)OCNS(=O)(=O)CC(C)=O, 119.0, 122.1
- CC(=O)CS(=O)(=O)NCOC(C)=O: C=C(O)CS(=O)(=O)NCOC(=C)O, 161.3, 163.0
- CC(=O)CS(=O)(=O)NCOC(C)=O: C=C(O)OCNS(=O)(=O)C=C(C)O, 132.4, 134.0
- CC(=O)CS(=O)(=O)NC[N+](=O)[O-]: CC(=O)CS(=O)(=O)NC=[N+]([O-])O, 58.3, 55.6
- CC(=O)CS(=O)(=O)NC[N+](=O)[O-]: CC(O)=CS(=O)(=O)NC=[N+]([O-])O, 73.5, 72.6
- CC(=O)CS(=O)(=O)NC[N+](=O)[O-]: C=C(O)CS(=O)(=O)NC[N+](=O)[O-], 44.4, 46.5
- CC(=O)CS(=O)(=O)NC[N+](=O)[O-]: C=C(O)CS(=O)(=O)NC=[N+]([O-])O, 94.8, 96.8
- CC(=O)NCNS(=O)(=O)CC#N: CC(O)=NCNS(=O)(=O)CC#N, 62.4, 62.1
- CC(=O)NCNS(=O)(=O)CC#N: C=C(O)NCNS(=O)(=O)CC#N, 109.4, 112.0
- CC(=O)NCNS(=O)(=O)CC(C)(C)C: CC(O)=NCNS(=O)(=O)CC(C)(C)C, 59.7, 63.9
- CC(=O)NCNS(=O)(=O)CC(C)(C)C: C=C(O)NCNS(=O)(=O)CC(C)(C)C, 112.5, 114.9
- CC(=O)NCNS(=O)(=O)CC(C)C: CC(O)=NCNS(=O)(=O)CC(C)C, 59.4, 63.4
- CC(=O)NCNS(=O)(=O)CC(C)C: C=C(O)NCNS(=O)(=O)CC(C)C, 117.7, 120.7
- CC(=O)NCNS(=O)(=O)CC(F)(F)F: CC(O)=NCNS(=O)(=O)CC(F)(F)F, 59.1, 61.6
- CC(=O)NCNS(=O)(=O)CC(F)(F)F: C=C(O)NCNS(=O)(=O)CC(F)(F)F, 106.7, 110.6
- CC(=O)NCNS(=O)(=O)CC=O: CC(O)=NCNS(=O)(=O)CC=O, 63.0, 67.5
- CC(=O)NCNS(=O)(=O)CC=O: C=C(O)NCNS(=O)(=O)C=CO, 121.5, 129.2
- CC(=O)NCNS(=O)(=O)CC=O: CC(=O)NCNS(=O)(=O)C=CO, 14.9, 19.0
- CC(=O)NCNS(=O)(=O)CC=O: C=C(O)NCNS(=O)(=O)CC=O, 111.1, 115.8
- CC(=O)NCNS(=O)(=O)CCN: C=C(O)NCNS(=O)(=O)CCN, 121.6, 124.9
- CC(=O)NCNS(=O)(=O)CCN: CC(O)=NCNS(=O)(=O)CCN, 61.3, 67.3
- CC(=O)NCNS(=O)(=O)CCO: CC(O)=NCNS(=O)(=O)CCO, 58.3, 57.8
- CC(=O)NCNS(=O)(=O)CCO: C=C(O)NCNS(=O)(=O)CCO, 99.0, 103.0
- CC(=O)NCNS(=O)(=O)CCc1ccccc1: CC(O)=NCNS(=O)(=O)CCc1ccccc1, 59.6, 62.1
- CC(=O)NCNS(=O)(=O)CCc1ccccc1: C=C(O)NCNS(=O)(=O)CCc1ccccc1, 110.5, 115.8
- CC(=O)NCNS(=O)(=O)CCl: CC(O)=NCNS(=O)(=O)CCl, 61.1, 61.6
- CC(=O)NCNS(=O)(=O)CCl: C=C(O)NCNS(=O)(=O)CCl, 112.2, 115.7
- CC(=O)NCNS(=O)(=O)CF: C=C(O)NCNS(=O)(=O)CF, 103.6, 106.6
- CC(=O)NCNS(=O)(=O)CF: CC(O)=NCNS(=O)(=O)CF, 59.5, 59.4